Computed geometry and vibrations (isolated molecules, Å, at the energy minimum)

**C[Si](C)(C)[C@@]12SC[C@H]1CC[C@@]2(O)CO, C10H20O2SSi**

34
C[Si](C)(C)[C@@]12SC[C@H]1CC[C@@]2(O)CO C10H20O2SSi
H 0.174 -0.893 -3.479
Si -1.261 0.095 0.541
H 1.660 0.757 -2.370
C -1.134 -1.499 1.532
H 0.880 -2.551 -2.015
H -2.664 1.079 2.265
H 2.291 1.292 -0.491
C 2.039 0.015 1.128
H -0.541 -2.109 -1.067
H 3.069 0.132 1.460
S -0.013 2.259 -1.135
C 1.901 -1.134 0.066
O -0.492 -1.278 -2.902
C 1.524 1.161 0.277
C 0.959 2.579 0.420
H -0.380 -1.438 2.318
C -2.654 -0.049 -0.688
H -1.892 2.374 1.354
H 1.673 3.392 0.332
H -2.442 -0.759 -1.486
H 0.282 2.746 1.251
H -0.991 1.493 2.605
H 1.443 -2.021 0.503
H -2.099 -1.647 2.023
C -1.725 1.396 1.805
C 1.034 -0.619 -1.138
O 1.892 -0.163 -2.191
H 1.416 -0.177 2.001
C 0.204 -1.728 -1.760
H 2.873 -1.420 -0.333
C 0.323 0.552 -0.446
H -2.851 0.918 -1.152
H -3.564 -0.365 -0.172
H -0.933 -2.392 0.943

Harmonic vibrations (cm^-1): 73, 97, 117, 136, 140, 156, 161, 192, 200, 211, 226, 237, 238, 257, 266, 278, 287, 322, 379, 385, 409, 444, 494, 502, 529, 564, 643, 664, 685, 693, 697, 704, 765, 774, 788, 832, 849, 863, 866, 885, 899, 922, 930, 982, 999, 1042, 1057, 1098, 1102, 1140, 1141, 1168, 1208, 1226, 1237, 1266, 1280, 1284, 1295, 1302, 1321, 1350, 1370, 1388, 1433, 1448, 1456, 1461, 1467, 1469, 1474, 1477, 1485, 1502, 1513, 1514, 3012, 3025, 3029, 3030, 3031, 3064, 3071, 3100, 3103, 3105, 3110, 3112, 3126, 3126, 3129, 3134, 3143, 3178, 3721, 3807
Zero-point energy: 181.4 kcal/mol
Entropy at 298.15 K (vibrations below 60 cm^-1 counted as 60): 529.1 J/(mol K)
Rotational constants (GHz): 0.643, 0.571, 0.497

**C[Si](C)(C)[C@@]12SC[C@H]1CC[C@]2(O)CO, C10H20O2SSi**

34
C[Si](C)(C)[C@@]12SC[C@H]1CC[C@]2(O)CO C10H20O2SSi
C -0.076 -1.575 -1.628
O -1.488 -0.631 1.593
H 1.593 1.130 -2.202
C -0.236 -0.071 -1.766
C 1.535 -1.417 1.533
C 0.912 1.486 2.245
C 2.800 0.808 -0.020
H -1.996 0.107 1.952
H 3.601 0.788 0.724
C 0.517 1.136 -2.337
H 1.781 -2.146 0.759
C -0.307 0.410 -0.325
C -1.478 -0.438 0.187
H 0.087 1.160 2.876
H -0.801 -2.499 0.253
H -0.306 -2.138 -2.531
O -3.156 1.259 0.553
C -1.146 -1.807 -0.510
C -2.854 0.093 -0.199
H -2.934 0.288 -1.268
H 1.806 1.550 2.869
H 0.251 1.439 -3.345
H 2.749 1.819 -0.422
H 2.396 -1.357 2.203
H -2.681 1.989 0.142
H -2.059 -2.222 -0.941
H 0.685 -1.784 2.103
Si 1.217 0.294 0.842
H -3.598 -0.654 0.075
H 3.087 0.123 -0.819
H -1.242 0.066 -2.177
H 0.920 -1.858 -1.288
S -0.276 2.163 -1.006
H 0.695 2.488 1.874

Harmonic vibrations (cm^-1): 65, 91, 121, 126, 148, 152, 167, 190, 198, 212, 216, 228, 238, 255, 259, 265, 293, 353, 368, 431, 442, 447, 497, 525, 546, 568, 635, 662, 674, 688, 690, 700, 764, 768, 785, 818, 846, 860, 868, 879, 910, 932, 947, 964, 1005, 1027, 1068, 1076, 1111, 1140, 1146, 1160, 1216, 1225, 1243, 1276, 1280, 1281, 1290, 1298, 1318, 1331, 1366, 1405, 1413, 1439, 1458, 1464, 1468, 1470, 1475, 1480, 1492, 1497, 1499, 1516, 3009, 3023, 3028, 3030, 3054, 3057, 3067, 3097, 3101, 3104, 3107, 3111, 3115, 3123, 3130, 3133, 3143, 3175, 3754, 3788
Zero-point energy: 181.4 kcal/mol
Entropy at 298.15 K (vibrations below 60 cm^-1 counted as 60): 529.8 J/(mol K)
Rotational constants (GHz): 0.677, 0.543, 0.498

**C[Si](C)(C)[C@@]12SCNC[C@@H]1CCC[C@@H]2CC(=O)c1cccnn1, C17H27N3OSSi**

50
C[Si](C)(C)[C@@]12SCNC[C@@H]1CCC[C@@H]2CC(=O)c1cccnn1 C17H27N3OSSi
H 2.429 0.778 -1.197
C 2.071 1.252 -0.279
C 1.054 -0.882 0.503
O 1.997 -0.157 2.590
C 0.774 0.581 0.172
N 1.814 -3.437 1.368
H -3.980 0.850 -1.319
N 2.143 -4.697 1.647
C 1.768 -1.063 1.816
C 1.859 2.734 -0.522
H -3.532 2.071 -0.121
C -0.535 2.258 -1.229
H 3.083 -5.993 2.904
H -1.519 3.583 -2.586
C -3.604 0.999 -0.308
H 3.843 -4.233 4.521
H -3.229 -2.043 0.168
H 3.187 -1.828 3.982
C -2.362 -1.708 -0.406
N -1.127 1.814 -3.594
H 0.474 1.081 1.097
H -0.936 2.779 -0.347
H -2.733 -0.106 2.377
H -2.238 0.076 -3.059
H -4.353 0.598 0.381
C 2.923 -2.670 3.359
H -1.540 -2.394 -0.209
H 1.149 2.499 -2.534
H 2.792 3.210 -0.828
Si -2.007 0.073 0.044
H -1.657 1.273 2.199
C -1.522 2.513 -2.374
H 0.154 -1.496 0.560
S 0.010 -0.248 -2.309
H -1.071 -0.118 -4.383
C 2.850 -4.949 2.746
H 0.609 3.982 -1.765
C -1.809 0.233 1.905
C -0.410 0.759 -0.828
H 1.649 -1.363 -0.278
C -1.249 0.381 -3.432
H -1.714 2.116 -4.361
H -0.990 -0.350 2.323
H 2.825 1.093 0.493
H -2.606 -1.798 -1.465
C 2.187 -2.459 2.191
H 1.545 3.214 0.410
C 0.798 2.920 -1.590
C 3.271 -3.969 3.644
H -2.536 2.241 -2.073

Harmonic vibrations (cm^-1): 16, 28, 43, 55, 72, 90, 124, 135, 147, 152, 161, 171, 175, 185, 196, 204, 226, 236, 246, 263, 272, 284, 311, 314, 320, 353, 370, 379, 397, 414, 433, 451, 479, 493, 548, 566, 587, 628, 635, 642, 682, 685, 694, 698, 714, 762, 769, 775, 794, 806, 818, 834, 844, 855, 860, 864, 874, 892, 914, 928, 954, 963, 978, 979, 1010, 1023, 1029, 1040, 1046, 1066, 1072, 1103, 1108, 1122, 1125, 1145, 1165, 1171, 1181, 1202, 1216, 1228, 1252, 1268, 1283, 1286, 1293, 1295, 1303, 1311, 1320, 1327, 1355, 1369, 1380, 1392, 1396, 1405, 1411, 1420, 1437, 1455, 1458, 1461, 1468, 1472, 1474, 1476, 1479, 1482, 1484, 1494, 1504, 1512, 1601, 1622, 1750, 2944, 2967, 3013, 3022, 3025, 3026, 3029, 3031, 3041, 3042, 3058, 3071, 3081, 3086, 3092, 3097, 3097, 3100, 3104, 3105, 3121, 3125, 3127, 3193, 3209, 3223, 3521
Zero-point energy: 264.5 kcal/mol
Entropy at 298.15 K (vibrations below 60 cm^-1 counted as 60): 673.1 J/(mol K)
Rotational constants (GHz): 0.411, 0.136, 0.127

**C[Si](C)(C)[C@@]12SCNC[C@@H]1CCC[C@H]2CC(=O)c1cccnn1, C17H27N3OSSi**

50
C[Si](C)(C)[C@@]12SCNC[C@@H]1CCC[C@H]2CC(=O)c1cccnn1 C17H27N3OSSi
H -1.234 1.656 0.523
H -0.334 2.763 -1.130
C -0.867 -0.642 -0.816
H 2.504 0.595 2.197
C -2.165 -1.398 -0.871
H 0.885 1.627 3.765
H 3.089 -3.090 1.333
C -0.883 1.210 2.596
Si 1.705 1.468 -0.467
C -0.412 -0.328 0.600
H 2.666 0.095 -2.325
C -4.569 -2.362 -3.581
C -2.834 -1.535 -2.214
H -5.478 -2.914 -3.772
H 2.272 1.741 -2.823
H -0.968 0.259 -1.424
N -2.248 -0.920 -3.240
H 3.265 2.562 1.148
O -2.682 -1.920 0.095
H -4.429 -2.752 -1.453
H -0.133 -1.264 -1.338
H 0.342 3.440 0.354
S 2.142 -1.357 0.052
C 0.595 2.980 -0.600
C 3.358 2.042 0.193
C 2.720 -2.107 1.618
C 1.925 0.887 -2.234
C 1.452 0.304 2.162
H -0.569 -1.230 1.199
H 3.553 -1.528 2.014
H 3.803 2.740 -0.519
C -4.010 -2.280 -2.329
C -1.285 0.791 1.185
H 0.879 2.383 2.187
N -2.788 -1.000 -4.455
H -1.430 2.110 2.880
H -2.323 0.455 1.186
H 0.995 0.540 -2.685
H -4.288 -1.717 -5.628
H -1.188 0.436 3.302
H 0.242 -0.995 3.428
H 4.049 1.208 0.319
H 0.907 -2.702 2.226
C 1.280 -0.901 3.115
C -3.909 -1.698 -4.616
C 1.088 0.038 0.682
C 0.619 1.465 2.717
H 1.135 3.723 -1.192
N 1.699 -2.209 2.617
H 1.854 -0.668 4.017

Harmonic vibrations (cm^-1): 19, 28, 37, 58, 65, 95, 114, 122, 133, 146, 151, 163, 179, 182, 205, 212, 223, 227, 242, 245, 252, 281, 286, 312, 322, 344, 360, 370, 398, 404, 420, 450, 477, 520, 529, 585, 595, 632, 636, 650, 681, 684, 690, 700, 712, 752, 762, 770, 781, 788, 812, 818, 838, 855, 858, 866, 871, 879, 917, 921, 934, 969, 977, 980, 1010, 1015, 1024, 1040, 1062, 1068, 1079, 1093, 1104, 1127, 1134, 1138, 1171, 1172, 1200, 1203, 1221, 1235, 1255, 1274, 1282, 1289, 1295, 1297, 1300, 1316, 1333, 1336, 1343, 1371, 1388, 1391, 1395, 1404, 1415, 1419, 1440, 1460, 1463, 1465, 1471, 1472, 1474, 1482, 1486, 1494, 1497, 1505, 1509, 1514, 1600, 1622, 1752, 3013, 3022, 3025, 3026, 3027, 3028, 3029, 3040, 3048, 3054, 3061, 3069, 3082, 3086, 3095, 3104, 3104, 3105, 3113, 3116, 3119, 3125, 3134, 3193, 3209, 3223, 3531
Zero-point energy: 264.7 kcal/mol
Entropy at 298.15 K (vibrations below 60 cm^-1 counted as 60): 679.5 J/(mol K)
Rotational constants (GHz): 0.364, 0.142, 0.131

**C[Si](C)(C)[C@@H]1[C@@H](NO)[C@@H](B(O)O)OCN[C@H]1C#N, C9H20BN3O4Si**

38
C[Si](C)(C)[C@@H]1[C@@H](NO)[C@@H](B(O)O)OCN[C@H]1C#N C9H20BN3O4Si
N 2.093 0.969 -0.648
H -0.260 3.995 -1.460
O -0.095 1.930 -1.956
H -1.250 1.184 -0.407
C 0.531 -0.832 -0.191
H -1.574 0.578 1.958
O -0.258 4.198 -0.519
H 0.866 0.894 1.061
H -2.368 -0.856 2.605
O -0.270 3.043 1.542
H 1.219 -0.202 -2.709
H -1.667 -3.365 0.287
C -0.925 -3.278 1.081
H -1.242 -1.056 -1.434
H -0.095 -3.936 0.823
B -0.233 3.036 0.183
C -0.261 1.637 -0.568
N 0.218 -0.354 -2.688
H 1.185 -0.431 2.965
H -0.297 1.280 -3.830
H -1.550 0.683 -2.712
H 2.805 0.460 -0.133
C 0.849 -1.449 2.761
H 1.727 -2.062 2.555
N 0.342 -3.682 -2.103
O 2.408 2.341 -0.353
H -0.269 3.934 1.897
Si -0.367 -1.519 1.345
H 1.508 -1.334 -0.200
C 0.803 0.670 -0.011
C -1.853 -0.452 1.731
H -1.381 -3.649 2.001
C -0.481 0.883 -2.835
H -2.574 -0.439 0.911
C 0.098 -2.577 -1.867
C -0.157 -1.161 -1.537
H 0.387 -1.830 3.674
H 2.385 2.749 -1.222

Harmonic vibrations (cm^-1): 36, 40, 57, 84, 102, 111, 115, 121, 145, 161, 167, 186, 198, 201, 211, 220, 223, 231, 248, 272, 295, 323, 354, 367, 372, 399, 419, 455, 499, 512, 546, 583, 601, 620, 640, 672, 682, 697, 700, 706, 728, 769, 775, 792, 854, 862, 865, 884, 898, 935, 952, 968, 1003, 1025, 1049, 1061, 1071, 1092, 1110, 1138, 1166, 1192, 1211, 1229, 1264, 1292, 1295, 1299, 1304, 1316, 1347, 1361, 1376, 1389, 1407, 1419, 1429, 1455, 1456, 1459, 1461, 1472, 1474, 1479, 1495, 1503, 1532, 2292, 2986, 2990, 3005, 3015, 3021, 3027, 3029, 3030, 3099, 3108, 3109, 3111, 3112, 3123, 3123, 3476, 3535, 3809, 3818, 3860
Zero-point energy: 194.7 kcal/mol
Entropy at 298.15 K (vibrations below 60 cm^-1 counted as 60): 622.2 J/(mol K)
Rotational constants (GHz): 0.519, 0.312, 0.244

**C[Si](C)(C)[C@@H]1[C@H](NO)[C@@H](B(O)O)OCN[C@@H]1C#N, C9H20BN3O4Si**

38
C[Si](C)(C)[C@@H]1[C@H](NO)[C@@H](B(O)O)OCN[C@@H]1C#N C9H20BN3O4Si
H -1.030 1.999 -0.991
C -1.121 -1.987 -0.025
C -0.199 0.428 0.232
O -1.902 -3.948 1.421
H 2.963 1.990 2.196
H 2.707 1.125 -1.431
H 1.128 4.023 1.225
H 0.800 -3.598 -0.124
C 0.108 -1.080 0.243
C 0.375 3.266 0.998
B -0.928 -3.425 0.639
H -4.075 -0.626 -0.243
H 2.891 2.807 -0.921
N -2.553 0.722 -0.519
C -3.022 -0.648 -0.518
C -0.806 0.342 -2.200
H 2.922 -1.836 -0.171
N -0.569 -0.141 -3.226
O -2.350 -1.426 0.439
H 0.917 -1.282 -1.629
H 1.501 2.333 -1.887
C 2.168 2.005 -1.087
H -3.154 1.280 -1.113
H -0.792 0.588 1.141
H 0.504 -1.301 1.237
N 1.111 -1.615 -0.690
C 2.314 1.160 1.912
H -2.915 -1.134 -1.499
H -1.194 -2.118 -1.114
H -0.230 3.124 1.895
O 0.215 -4.124 0.438
H -2.633 -3.326 1.476
O 2.397 -1.061 -0.385
H -0.271 3.683 0.224
C -1.153 0.921 -0.879
Si 1.225 1.673 0.488
H 2.937 0.304 1.663
H 1.712 0.904 2.785

Harmonic vibrations (cm^-1): 34, 55, 69, 80, 98, 114, 115, 128, 136, 148, 154, 157, 168, 174, 201, 218, 225, 247, 260, 270, 295, 311, 314, 338, 353, 377, 476, 492, 507, 521, 566, 607, 635, 652, 662, 675, 686, 694, 711, 728, 762, 772, 784, 819, 844, 862, 866, 874, 893, 917, 952, 958, 1004, 1029, 1064, 1087, 1092, 1125, 1135, 1154, 1167, 1192, 1210, 1225, 1280, 1286, 1292, 1299, 1309, 1321, 1350, 1357, 1366, 1389, 1412, 1418, 1442, 1456, 1459, 1465, 1468, 1476, 1482, 1488, 1493, 1516, 1528, 2268, 2954, 2981, 3018, 3024, 3028, 3031, 3048, 3066, 3098, 3102, 3104, 3106, 3108, 3140, 3148, 3489, 3526, 3704, 3825, 3826
Zero-point energy: 195.0 kcal/mol
Entropy at 298.15 K (vibrations below 60 cm^-1 counted as 60): 625.9 J/(mol K)
Rotational constants (GHz): 0.513, 0.303, 0.259